Computed interaction energies (isolated molecules, molecules kept rigid in the shapes that they have in contact, zero with the same shapes far apart, ±0.4 kJ/mol):

C[C@@H](C#N)CF and Nc1ccccc1, C···C

distance (Å): interaction energy (kJ/mol)
2.88: -20.9
3.08: -33.0
3.28: -35.8
3.48: -34.2
3.68: -30.7
3.98: -24.6
4.28: -19.2
4.78: -12.6
5.28: -8.4
6.28: -4.0
7.28: -2.2
9.28: -0.8

CBCC(N)=O and c1ccncc1, H···N

1.59: -14.2
1.79: -34.5
1.99: -39.0
2.19: -36.6
2.39: -31.8
2.69: -24.0
2.99: -17.5
3.49: -10.3
3.99: -6.2
4.99: -2.5
5.99: -1.1
7.99: -0.3

CN(C=O)CCl and CO, O···H

1.51: -7.2
1.71: -25.0
1.91: -28.8
2.11: -26.8
2.31: -23.1
2.61: -17.3
2.91: -12.7
3.41: -7.7
3.91: -4.9
4.91: -2.3
5.91: -1.2
7.91: -0.5